**Bonds broken and formed, computed (gas phase, 298.15 K, bond dissociation enthalpies in kcal/mol, ±0.5 kcal/mol)**

CCOc1cnc[nH]1 + C (methane) → COc1cnc[nH]1 + CC (ethane); broken O-C in CCOc1cnc[nH]1 51.4, C-H in C (methane) 104.7; formed O-C in COc1cnc[nH]1 49.0, C-H in CC (ethane) 101.0; ΔH 156.1 - 150.0 = 6.1 kcal/mol

CCOc1cnoc1 + [H][H] (hydrogen) → COc1cnoc1 + C (methane); broken C-C in CCOc1cnoc1 90.0, H-H in [H][H] (hydrogen) 104.1; formed C-H in COc1cnoc1 98.6, C-H in C (methane) 104.7; ΔH 194.1 - 203.3 = -9.2 kcal/mol